Bond dissociation enthalpies (calculated, gas phase, 298.15 K, machine-learned potential, ±0.5 kcal/mol)

**CN(CCl)C(=O)CC#N**

bond  radicals formed                            bond dissociation enthalpy (kcal/mol)
C-C   [CH2]C(=O)N(C)CCl + [C]#N                  113.6
C-H   CN([CH]Cl)C(=O)CC#N + hydrogen atom, [H]   97.0
C-H   [CH2]N(CCl)C(=O)CC#N + hydrogen atom, [H]  95.1
C-N   methyl radical, [CH3] + N#CCC(=O)[N]CCl    93.2
C-N   C[N]CCl + N#CC[C]=O                        93.2
C-H   CN(CCl)C(=O)[CH]C#N + hydrogen atom, [H]   92.1
C-N   C[N]C(=O)CC#N + [CH2]Cl                    89.2
C-Cl  [CH2]N(C)C(=O)CC#N + chlorine atom, [Cl]   77.4
C-C   CN([C]=O)CCl + [CH2]C#N                    76.3

**C=C(COC=CC=O)C(C)(C)C**

bond  radicals formed                                 bond dissociation enthalpy (kcal/mol)
C-H   C=C(COC=[C]C=O)C(C)(C)C + hydrogen atom, [H]    113.9
C-H   [CH]=C(COC=CC=O)C(C)(C)C + hydrogen atom, [H]   111.4
C-H   C=C(CO[C]=CC=O)C(C)(C)C + hydrogen atom, [H]    110.6
C-O   C=C(C[O])C(C)(C)C + [CH]=CC=O                   104.6
C-H   [CH2]C(C)(C)C(=C)COC=CC=O + hydrogen atom, [H]  101.8
C-C   [CH]=COCC(=C)C(C)(C)C + formyl radical, [CH]=O  101.0
C-C   C=[C]COC=CC=O + tert-butyl radical, C[C](C)C    95.8
C-C   C=[C]C(C)(C)C + [CH2]OC=CC=O                    95.8
C-H   C=C(COC=C[C]=O)C(C)(C)C + hydrogen atom, [H]    89.5
C-H   C=C([CH]OC=CC=O)C(C)(C)C + hydrogen atom, [H]   85.6
C-C   C=C(COC=CC=O)[C](C)C + methyl radical, [CH3]    74.1
C-O   [CH2]C(=C)C(C)(C)C + [O]C=CC=O                  54.6

**CCCC(C)(C)C(C)C**

bond  radicals formed                             bond dissociation enthalpy (kcal/mol)
C-H   [CH2]CCC(C)(C)C(C)C + hydrogen atom, [H]    101.4
C-H   [CH2]C(C)(CCC)C(C)C + hydrogen atom, [H]    101.1
C-H   [CH2]C(C)C(C)(C)CCC + hydrogen atom, [H]    100.9
C-H   CC[CH]C(C)(C)C(C)C + hydrogen atom, [H]     98.5
C-H   C[CH]CC(C)(C)C(C)C + hydrogen atom, [H]     98.1
C-H   CCCC(C)(C)[C](C)C + hydrogen atom, [H]      96.0
C-C   methyl radical, [CH3] + [CH2]CC(C)(C)C(C)C  88.7
C-C   ethyl radical, [CH2]C + [CH2]C(C)(C)C(C)C   87.5
C-C   C[CH]C(C)(C)CCC + methyl radical, [CH3]     85.9
C-C   CCC[C](C)C(C)C + methyl radical, [CH3]      85.3
C-C   [CH2]CC + C[C](C)C(C)C                      84.1
C-C   CCC[C](C)C + isopropyl radical, C[CH]C      81.7

**CCc1cccc(C)c1C(C)C**

bond  radicals formed                                bond dissociation enthalpy (kcal/mol)
C-H   CCc1c[c]cc(C)c1C(C)C + hydrogen atom, [H]      112.6
C-H   CCc1[c]ccc(C)c1C(C)C + hydrogen atom, [H]      112.2
C-H   CCc1cc[c]c(C)c1C(C)C + hydrogen atom, [H]      112.1
C-H   [CH2]Cc1cccc(C)c1C(C)C + hydrogen atom, [H]    101.1
C-H   [CH2]C(C)c1c(C)cccc1CC + hydrogen atom, [H]    99.7
C-C   CCc1ccc[c]c1C(C)C + methyl radical, [CH3]      97.2
C-C   ethyl radical, [CH2]C + Cc1ccc[c]c1C(C)C       96.3
C-C   CCc1[c]c(C)ccc1 + isopropyl radical, C[CH]C    94.4
C-H   CCc1cccc(C)c1[C](C)C + hydrogen atom, [H]      89.9
C-H   [CH2]c1cccc(CC)c1C(C)C + hydrogen atom, [H]    89.3
C-H   C[CH]c1cccc(C)c1C(C)C + hydrogen atom, [H]     87.7
C-C   methyl radical, [CH3] + [CH2]c1cccc(C)c1C(C)C  76.9
C-C   C[CH]c1c(C)cccc1CC + methyl radical, [CH3]     76.6

**O=C(C=CC(O)Cl)C1CC1**

bond  radicals formed                               bond dissociation enthalpy (kcal/mol)
C-H   O=C(C=CC(O)Cl)C1[CH]C1 + hydrogen atom, [H]   110.4
O-H   [O]C(Cl)C=CC(=O)C1CC1 + hydrogen atom, [H]    108.6
C-H   O=C([C]=CC(O)Cl)C1CC1 + hydrogen atom, [H]    108.0
C-H   O=C(C=[C]C(O)Cl)C1CC1 + hydrogen atom, [H]    107.6
C-H   O=C(C=CC(O)Cl)[C]1CC1 + hydrogen atom, [H]    104.7
C-C   [CH]=CC(=O)C1CC1 + O[CH]Cl                    98.4
C-C   O=[C]C1CC1 + [CH]=CC(O)Cl                     97.6
C-C   O=[C]C=CC(O)Cl + [CH]1CC1                     96.9
C-O   O=C(C=C[CH]Cl)C1CC1 + hydroxyl radical, [OH]  78.8
C-H   O=C(C=C[C](O)Cl)C1CC1 + hydrogen atom, [H]    68.8
C-Cl  O=C(C=C[CH]O)C1CC1 + chlorine atom, [Cl]      63.9

**COC(=O)C1CCC1C=O**

bond  radicals formed                            bond dissociation enthalpy (kcal/mol)
C-H   [CH2]OC(=O)C1CCC1C=O + hydrogen atom, [H]  100.7
C-H   COC(=O)C1[CH]CC1C=O + hydrogen atom, [H]   100.6
C-H   COC(=O)C1C[CH]C1C=O + hydrogen atom, [H]   100.5
C-O   methoxy radical, C[O] + O=[C]C1CCC1C=O     100.5
C-C   CO[C]=O + O=CC1[CH]CC1                     94.4
C-H   COC(=O)[C]1CCC1C=O + hydrogen atom, [H]    93.3
C-H   COC(=O)C1CC[C]1C=O + hydrogen atom, [H]    91.6
C-H   COC(=O)C1CCC1[C]=O + hydrogen atom, [H]    89.2
C-O   methyl radical, [CH3] + [O]C(=O)C1CCC1C=O  88.2
C-C   COC(=O)C1[CH]CC1 + formyl radical, [CH]=O  84.8

**C[Si](C)(C)n1cc(O)nn1**

bond  radicals formed                                 bond dissociation enthalpy (kcal/mol)
C-H   C[Si](C)(C)n1[c]c(O)nn1 + hydrogen atom, [H]    121.6
C-O   C[Si](C)(C)n1c[c]nn1 + hydroxyl radical, [OH]   117.7
N-Si  C[Si](C)C + OC1=C[N]N=N1                        105.1
C-H   [CH2][Si](C)(C)n1cc(O)nn1 + hydrogen atom, [H]  101.6
C-Si  methyl radical, [CH3] + C[Si](C)n1cc(O)nn1      95.7
O-H   C[Si](C)(C)n1cc([O])nn1 + hydrogen atom, [H]    85.5

**COC1CC(N(C)C)C(=O)O1**

bond  radicals formed                                bond dissociation enthalpy (kcal/mol)
C-H   COC1[CH]C(N(C)C)C(=O)O1 + hydrogen atom, [H]   100.3
C-H   [CH2]OC1CC(N(C)C)C(=O)O1 + hydrogen atom, [H]  98.1
C-H   CO[C]1CC(N(C)C)C(=O)O1 + hydrogen atom, [H]    97.5
C-H   [CH2]N(C)C1CC(OC)OC1=O + hydrogen atom, [H]    92.8
C-O   methoxy radical, C[O] + CN(C)C1C[CH]OC1=O      91.8
C-O   methyl radical, [CH3] + CN(C)C1CC([O])OC1=O    85.4
C-H   COC1C[C](N(C)C)C(=O)O1 + hydrogen atom, [H]    79.7
C-N   C[N]C1CC(OC)OC1=O + methyl radical, [CH3]      76.9
C-N   COC1C[CH]C(=O)O1 + C[N]C                       72.9